Reaction energies, computed (gas phase, 298.15 K, ±3 kJ/mol)

reaction                                                                                        type                                             reaction enthalpy (kJ/mol)
CC(=O)Oc1cc(CN)no1 + O[N+](=O)[O-] (nitric acid) -> CC(=O)Oc1onc(CN)c1[N+](=O)[O-] + O (water)  nitration of the aromatic ring with nitric acid  -106.7
CC(=O)Oc1cc(CN)no1 + ClCl (chlorine) -> CC(=O)Oc1cc(C(N)Cl)no1 + Cl (hydrogen chloride)         chlorination of a saturated carbon               -135.6
CC(=O)Oc1cc(CN)on1 + ClCl (chlorine) -> NCc1cc(OC(=O)CCl)no1 + Cl (hydrogen chloride)           chlorination of a saturated carbon               -92.3
CC(=O)Oc1cc(CN)on1 + ClCl (chlorine) -> CC(=O)Oc1cc(C(N)Cl)on1 + Cl (hydrogen chloride)         chlorination of a saturated carbon               -130.2
CC(=O)Oc1cc(CO)no1 + O (water) -> CC(=O)O (acetic acid) + OCc1cc(O)on1                          hydrolysis of the C(=O)-O bond                   -16.6
CC(=O)Oc1cc(CO)no1 + ClCl (chlorine) -> CC(=O)Oc1cc(C(O)Cl)no1 + Cl (hydrogen chloride)         chlorination of a saturated carbon               -132.9